# Enthalpies of isomers (computed, gas phase, 298.15 K)

## C14H23N5OS (±4 kJ/mol)

isomer: ΔH relative to the lowest isomer listed (kJ/mol)
C/C=C(\O[C@@]12CSCC[C@@]1(N)CCCCN2)c1cn[nH]n1: 0
C=CCOCC[C@@]1(S)c2cnnnc2[C@@H](N(C)C)[C@@H]1NC: 211

## C10H11NO3 (±1 kJ/mol)

CO/C=N/C(=O)COc1ccccc1: 0
CO/C=N\C(=O)COc1ccccc1: 22

## C10H19NOS (±1 kJ/mol)

NC[C@@H]1CC[C@@H](O)C[C@H]2SCC[C@@H]12: 0
NC[C@@H]1CC[C@H](O)C[C@@H]2SCC[C@@H]12: 0
NC[C@@H]1CC[C@@H](O)C[C@@H]2SCC[C@@H]12: 2
NC[C@@H]1CC[C@H](O)C[C@@H]2SCC[C@H]12: 10

## C5H5F2N3O (±0.9 kJ/mol)

Cn1ncc(F)c1/C(F)=N/O: 0
Cn1ncc(F)c1/C(F)=N\O: 11

## C11H14N2O3 (±1.1 kJ/mol)

C=CCOC(=O)/C=C(\c1cocn1)N(C)C: 0
C=CCOC(=O)/C=C(/c1cocn1)N(C)C: 2

## C8H13ClN8O (±1.2 kJ/mol)

CNc1n[nH]c([C@@H](O)[C@H](Cl)[C@H](C)c2nnn[nH]2)n1: 0
CNc1n[nH]c([C@@H](O)[C@@H](Cl)[C@H](C)c2nnn[nH]2)n1: 4
CNc1n[nH]c([C@@H](O)[C@H](Cl)[C@@H](C)c2nnn[nH]2)n1: 12
CNc1n[nH]c([C@@H](O)[C@@H](Cl)[C@@H](C)c2nnn[nH]2)n1: 14

## C14H13NO2 (±1.1 kJ/mol)

C#CC[C@@H]1C(=O)NC(=O)[C@H]1Cc1ccccc1: 0
C#CC[C@@H]1C(=O)NC(=O)[C@@H]1Cc1ccccc1: 11

## C6H10O5S (±0.9 kJ/mol)

COC(=O)/C=C(\O)CS(C)(=O)=O: 0
COC(=O)/C=C(/O)CS(C)(=O)=O: 16